# Calculated conformers (gas phase, atoms numbered as in the SMILES, hydrogens last, ±0.4 kJ/mol)

## COC(=O)c1cnccc1[N+](=O)[O-]

| conformer | shape | energy above the lowest (kJ/mol) |
| --- | --- | --- |
| 1 | C1-O2-C3-O4 5°; O2-C3-C5-C6 -140°; C9-C10-N11-O12 48° | 0.00 |
| 2 | C1-O2-C3-O4 1°; O2-C3-C5-C6 -38°; C9-C10-N11-O12 -49° | 2.95 |

## O=C(O)CC(=O)/N=C/[SiH3]

| conformer | shape | energy above the lowest (kJ/mol) |
| --- | --- | --- |
| 1 | O1-C2-O3-H10 1°; O1-C2-C4-C5 2°; C2-C4-C5-O6 -108°; C4-C5-N7-C8 -116° | 0.00 |
| 2 | O1-C2-O3-H10 -1°; O1-C2-C4-C5 -10°; C2-C4-C5-O6 115°; C4-C5-N7-C8 119° | 0.06 |
| 3 | O1-C2-O3-H10 175°; O1-C2-C4-C5 -160°; C2-C4-C5-O6 -22°; C4-C5-N7-C8 -127°; hydrogen bond O3-H···O6 1.77 Å | 2.57 |
| 4 | O1-C2-O3-H10 177°; O1-C2-C4-C5 -141°; C2-C4-C5-O6 120°; C4-C5-N7-C8 -148°; hydrogen bond O3-H···N7 1.85 Å | 6.80 |

## CC(=O)[C@H]1C[C@@](C)(O)CN1C

| conformer | shape | energy above the lowest (kJ/mol) |
| --- | --- | --- |
| 1 | C1-C2-C4-C5 -75°; C5-C6-O8-H21 69° | 0.00 |
| 2 | C1-C2-C4-C5 91°; C5-C6-O8-H21 60° | 5.17 |
| 3 | C1-C2-C4-C5 144°; C5-C6-O8-H21 56°; hydrogen bond O8-H···O3 2.02 Å | 6.38 |
| 4 | C1-C2-C4-C5 165°; C5-C6-O8-H21 48°; hydrogen bond O8-H···O3 2.00 Å | 10.11 |